## Conformers (computed, isolated molecules, atoms numbered as in the SMILES, hydrogens last, ±0.004 eV)

### O=C(O)CC[C@H](Cc1ccccc1)C(=O)O

| conformer | shape | ΔE (eV) |
| --- | --- | --- |
| 1 | O1-C2-O3-H17 0°; O1-C2-C4-C5 5°; C2-C4-C5-C6 69°; C4-C5-C6-C7 -168°; C5-C6-C7-C8 -61° | 0.000 |
| 2 | O1-C2-O3-H17 0°; O1-C2-C4-C5 1°; C2-C4-C5-C6 179°; C4-C5-C6-C7 -174°; C5-C6-C7-C8 66° | 0.018 |
| 3 | O1-C2-O3-H17 0°; O1-C2-C4-C5 -98°; C2-C4-C5-C6 62°; C4-C5-C6-C7 -168°; C5-C6-C7-C8 -60° | 0.058 |
| 4 | O1-C2-O3-H17 -1°; O1-C2-C4-C5 -132°; C2-C4-C5-C6 175°; C4-C5-C6-C7 -176°; C5-C6-C7-C8 63° | 0.065 |
| 5 | O1-C2-O3-H17 -1°; O1-C2-C4-C5 -9°; C2-C4-C5-C6 -67°; C4-C5-C6-C7 -64°; C5-C6-C7-C8 -59° | 0.077 |

### CC(=O)N[C@]1(Sc2ccccc2)CCCC[C@H]2CCCC[C@H]21

| conformer | shape | ΔE (eV) |
| --- | --- | --- |
| 1 | C1-C2-N4-C5 170°; C2-N4-C5-S6 -65°; N4-C5-S6-C7 -43°; C5-S6-C7-C8 -91°; C16 on C17 axial; C5 on C22 equatorial | 0.000 |
| 2 | C1-C2-N4-C5 -171°; C2-N4-C5-S6 67°; N4-C5-S6-C7 54°; C5-S6-C7-C8 -88°; C16 on C17 axial; C5 on C22 equatorial | 0.004 |
| 3 | C1-C2-N4-C5 168°; C2-N4-C5-S6 -87°; N4-C5-S6-C7 55°; C5-S6-C7-C8 -94°; C16 on C17 axial; C5 on C22 equatorial | 0.033 |
| 4 | C1-C2-N4-C5 169°; C2-N4-C5-S6 -74°; N4-C5-S6-C7 110°; C5-S6-C7-C8 118°; C16 on C17 axial; C5 on C22 equatorial | 0.079 |
| 5 | C1-C2-N4-C5 -173°; C2-N4-C5-S6 67°; N4-C5-S6-C7 -124°; C5-S6-C7-C8 81°; C16 on C17 axial; C5 on C22 equatorial | 0.108 |

### CC(=O)N[C@]1(Sc2ccccc2)CCCC[C@H]2CCCC[C@@H]21

| conformer | shape | ΔE (eV) |
| --- | --- | --- |
| 1 | C1-C2-N4-C5 172°; C2-N4-C5-S6 -63°; N4-C5-S6-C7 -48°; C5-S6-C7-C8 -95°; C16 on C17 equatorial; C5 on C22 equatorial | 0.000 |
| 2 | C1-C2-N4-C5 -166°; C2-N4-C5-S6 68°; N4-C5-S6-C7 2°; C5-S6-C7-C8 -100°; C16 on C17 equatorial; C5 on C22 equatorial | 0.015 |
| 3 | C1-C2-N4-C5 -174°; C2-N4-C5-S6 70°; N4-C5-S6-C7 24°; C5-S6-C7-C8 -76°; C16 on C17 equatorial; C5 on C22 equatorial | 0.022 |
| 4 | C1-C2-N4-C5 -8°; C2-N4-C5-S6 66°; N4-C5-S6-C7 -178°; C5-S6-C7-C8 -87°; C16 on C17 equatorial; C5 on C22 equatorial | 0.100 |

### CC(=O)N[C@]1(Sc2ccccc2)CCCC[C@@H]2CCCC[C@@H]21

| conformer | shape | ΔE (eV) |
| --- | --- | --- |
| 1 | C1-C2-N4-C5 -167°; C2-N4-C5-S6 67°; N4-C5-S6-C7 -175°; C5-S6-C7-C8 -93° | 0.000 |
| 2 | C1-C2-N4-C5 -173°; C2-N4-C5-S6 68°; N4-C5-S6-C7 -177°; C5-S6-C7-C8 -94° | 0.001 |
| 3 | C1-C2-N4-C5 -177°; C2-N4-C5-S6 155°; N4-C5-S6-C7 -63°; C5-S6-C7-C8 -93°; C16 on C17 equatorial; C5 on C22 axial | 0.017 |
| 4 | C1-C2-N4-C5 -171°; C2-N4-C5-S6 87°; N4-C5-S6-C7 -52°; C5-S6-C7-C8 90° | 0.100 |
| 5 | C1-C2-N4-C5 -173°; C2-N4-C5-S6 63°; N4-C5-S6-C7 52°; C5-S6-C7-C8 -87° | 0.102 |

### O=Cc1cnc(O)cn1

| conformer | shape | ΔE (eV) |
| --- | --- | --- |
| 1 | O1-C2-C3-C4 0°; N5-C6-O7-H12 0° | 0.000 |
| 2 | O1-C2-C3-C4 180°; N5-C6-O7-H12 0° | 0.154 |
| 3 | O1-C2-C3-C4 0°; N5-C6-O7-H12 -180° | 0.201 |

### CC[C@H]1CCC[C@@H]1C#N

| conformer | shape | ΔE (eV) |
| --- | --- | --- |
| 1 | C1-C2-C3-C4 63° | 0.000 |
| 2 | C1-C2-C3-C4 -65° | 0.047 |